Isomers, calculated (isolated molecules, 298.15 K):

C7H9ClO2 (±0.8 kJ/mol)

isomer: ΔH relative to the lowest isomer listed (kJ/mol)
- O=C(/C=C/[C@@H](O)Cl)C1CC1: 4
- O=C(/C=C\[C@@H](O)Cl)C1CC1: 0

C8H8N2 (±0.8 kJ/mol)

- C=C/C=N\c1ccncc1: 9
- C=C/C=N/c1ccncc1: 0

C11H10O2S2 (±3 kJ/mol)

- CS(=O)(=O)c1ccc(-c2ccccc2)s1: 6
- CS(=O)(=O)c1cscc1-c1ccccc1: 6
- CS(=O)(=O)c1ccc(-c2cccs2)cc1: 0
- CS(=O)(=O)c1cccc(-c2cccs2)c1: 0

C5H9NO2S (±0.8 kJ/mol)

- CC(=O)N/C=C/[S@@](C)=O: 16
- CC(=O)N/C=C\[S@@](C)=O: 0

C6H7NO5 (±0.9 kJ/mol)

- CC(=O)[C@@H]1C[C@@H]([N+](=O)[O-])C(=O)O1: 4
- CC(=O)[C@@H]1C[C@H]([N+](=O)[O-])C(=O)O1: 0

C9H11BN2O2 (±1 kJ/mol)

- Nc1ccc(/C=C\C=N/B(O)O)cc1: 19
- Nc1ccc(/C=C\C=N\B(O)O)cc1: 15
- Nc1ccc(/C=C/C=N\B(O)O)cc1: 4
- Nc1ccc(/C=C/C=N/B(O)O)cc1: 0

C5H6N2O3 (±1.9 kJ/mol)

- C=CC[C@@](O)(C#N)[N+](=O)[O-]: 40
- C=C[C@@](O)(C#N)C[N+](=O)[O-]: 39
- N#CC/C=C(\O)C[N+](=O)[O-]: 0

C9H9NS2 (±2 kJ/mol)

- C#CCSSCc1ccncc1: 195
- CSc1ccc(-c2cccs2)[nH]1: 45
- N#Cc1ccc(CSCS)cc1: 39
- CSSCc1ccc(C#N)cc1: 15
- CSc1cccc2cc(S)[nH]c12: 0